Computed bonds broken and formed (gas phase, 298.15 K, bond dissociation enthalpies in kcal/mol, ±0.5 kcal/mol)

CN(C)CC(=O)CF + CCl (chloromethane) → CF (fluoromethane) + CN(C)CC(=O)CCl
Broken: F-C in CN(C)CC(=O)CF 102.4, C-Cl in CCl (chloromethane) 83.6
Formed: F-C in CF (fluoromethane) 110.3, C-Cl in CN(C)CC(=O)CCl 75.4
ΔH = 186.0 - 185.7 = 0.3 kcal/mol

OCC1CCCCC1O + O (water) → OC1CCCCC1O + CO (methanol)
Broken: C-C in OCC1CCCCC1O 88.3, O-H in O (water) 118.6
Formed: C-O in OC1CCCCC1O 98.2, C-H in CO (methanol) 96.0
ΔH = 206.9 - 194.2 = 12.7 kcal/mol